## Geometry and vibrations (calculated, gas phase, Å, at the energy minimum)

### CSc1cccc(OCCN)c1, C9H13NOS

25
CSc1cccc(OCCN)c1 C9H13NOS
C 1.216 -3.176 1.764
S -0.446 -3.460 1.115
C -1.013 -1.787 0.982
C -2.110 -1.377 1.727
C -2.576 -0.069 1.593
C -1.947 0.822 0.743
C -0.841 0.406 -0.003
O -0.292 1.343 -0.820
C 0.821 0.948 -1.612
C 1.260 2.162 -2.388
N 1.771 3.172 -1.470
C -0.379 -0.901 0.103
H 1.823 -2.613 1.060
H 1.167 -2.653 2.716
H 1.662 -4.157 1.912
H -2.586 -2.071 2.404
H -3.432 0.256 2.168
H -2.293 1.840 0.636
H 0.527 0.140 -2.287
H 1.633 0.607 -0.964
H 0.420 2.501 -3.004
H 2.064 1.860 -3.059
H 1.027 3.469 -0.851
H 2.075 3.990 -1.978
H 0.452 -1.252 -0.488

Vibrational wavenumbers, cm⁻¹: 4, 48, 59, 106, 127, 153, 170, 236, 247, 263, 302, 328, 404, 444, 461, 486, 592, 610, 695, 700, 732, 798, 847, 862, 884, 906, 938, 940, 975, 990, 994, 1011, 1060, 1090, 1118, 1133, 1151, 1176, 1209, 1268, 1280, 1298, 1348, 1352, 1356, 1407, 1448, 1455, 1474, 1489, 1505, 1509, 1522, 1625, 1638, 1658, 3000, 3019, 3049, 3076, 3085, 3143, 3147, 3189, 3206, 3213, 3217, 3512, 3598
Zero-point energy: 546.3 kJ/mol
Entropy at 298.15 K (vibrations below 60 cm^-1 counted as 60): 473.4 J/(mol K)
Rotational constants (GHz): 1.358, 0.416, 0.339

### C=CC[C@H]1C=C1Br, C6H7Br

14
C=CC[C@H]1C=C1Br C6H7Br
C 0.669 0.794 2.332
C 0.595 -0.027 1.285
C 0.578 0.422 -0.144
C -0.729 0.056 -0.818
C -0.800 -0.242 -2.316
C -0.901 -1.248 -1.512
Br -1.083 -3.070 -1.286
H 0.658 0.420 3.345
H 0.746 1.865 2.196
H 0.513 -1.097 1.452
H 0.728 1.503 -0.188
H 1.394 -0.050 -0.696
H -1.603 0.500 -0.347
H -0.766 0.176 -3.304

Vibrational wavenumbers, cm⁻¹: 42, 86, 118, 247, 269, 371, 424, 452, 510, 647, 716, 838, 889, 936, 957, 986, 1012, 1029, 1071, 1145, 1226, 1259, 1306, 1326, 1403, 1457, 1484, 1692, 1751, 3025, 3069, 3085, 3139, 3147, 3235, 3296
Zero-point energy: 285.0 kJ/mol
Entropy at 298.15 K (vibrations below 60 cm^-1 counted as 60): 378.6 J/(mol K)
Rotational constants (GHz): 3.444, 0.809, 0.676

### CC(=O)OCC(=O)CC1CC1, C8H12O3

23
CC(=O)OCC(=O)CC1CC1 C8H12O3
C -1.181 -2.124 3.597
C -0.846 -0.926 2.767
O -1.589 -0.019 2.498
O 0.435 -0.977 2.337
C 0.772 0.059 1.434
C 0.087 -0.116 0.088
O -0.475 -1.141 -0.206
C 0.169 1.084 -0.827
C -0.158 0.764 -2.255
C 0.374 1.653 -3.341
C 0.934 0.267 -3.154
H -2.178 -2.013 4.007
H -1.133 -3.010 2.967
H -0.451 -2.242 4.395
H 1.850 -0.003 1.290
H 0.523 1.037 1.847
H -0.522 1.828 -0.417
H 1.167 1.526 -0.749
H -1.135 0.332 -2.411
H -0.250 1.836 -4.202
H 0.994 2.487 -3.045
H 1.926 0.183 -2.733
H 0.687 -0.486 -3.885

Vibrational wavenumbers, cm⁻¹: 28, 38, 58, 80, 85, 112, 147, 275, 301, 317, 357, 375, 447, 466, 601, 644, 726, 775, 786, 833, 845, 879, 904, 937, 979, 1014, 1044, 1054, 1068, 1073, 1078, 1136, 1141, 1170, 1201, 1231, 1263, 1276, 1313, 1342, 1400, 1413, 1437, 1459, 1467, 1476, 1481, 1487, 1522, 1795, 1811, 3016, 3056, 3065, 3068, 3121, 3141, 3144, 3146, 3184, 3190, 3229, 3242
Zero-point energy: 500.9 kJ/mol
Entropy at 298.15 K (vibrations below 60 cm^-1 counted as 60): 460.0 J/(mol K)
Rotational constants (GHz): 3.431, 0.464, 0.461

### O=S(=O)(Nc1cc[nH]n1)c1ccccc1S(=O)(=O)N[C@H]1CCO1, C12H14N4O5S2

37
O=S(=O)(Nc1cc[nH]n1)c1ccccc1S(=O)(=O)N[C@H]1CCO1 C12H14N4O5S2
O -2.197 -0.542 0.088
S -1.226 -1.069 -0.817
O -1.204 -2.462 -1.110
N -1.431 -0.270 -2.226
C -0.598 -0.598 -3.315
C -0.434 -1.847 -3.944
C 0.442 -1.583 -4.971
N 0.731 -0.265 -4.908
N 0.113 0.362 -3.891
C 0.403 -0.637 -0.238
C 1.355 -1.645 -0.339
C 2.669 -1.421 0.058
C 3.038 -0.182 0.555
C 2.094 0.833 0.660
C 0.778 0.622 0.266
S -0.315 2.018 0.461
O -1.092 2.134 -0.731
O 0.484 3.105 0.918
N -1.351 1.643 1.660
C -0.864 1.559 3.004
C -1.925 1.239 4.058
C -0.986 0.097 4.460
O -0.147 0.341 3.306
H -1.489 0.733 -2.052
H -0.890 -2.781 -3.678
H 0.864 -2.218 -5.729
H 1.324 0.267 -5.515
H 1.049 -2.605 -0.725
H 3.394 -2.217 -0.025
H 4.056 0.003 0.865
H 2.365 1.804 1.045
H -1.954 0.878 1.367
H -0.245 2.434 3.196
H -2.859 0.902 3.617
H -2.119 2.013 4.794
H -1.398 -0.910 4.450
H -0.438 0.266 5.387

Vibrational wavenumbers, cm⁻¹: 25, 30, 34, 43, 49, 59, 89, 105, 137, 159, 171, 203, 215, 224, 258, 294, 310, 322, 335, 349, 367, 402, 429, 466, 481, 492, 501, 525, 574, 578, 585, 610, 655, 667, 688, 712, 735, 736, 758, 771, 776, 779, 808, 846, 872, 903, 911, 934, 937, 946, 966, 991, 998, 1010, 1017, 1020, 1061, 1065, 1071, 1111, 1117, 1133, 1156, 1171, 1183, 1189, 1204, 1213, 1215, 1227, 1264, 1288, 1305, 1315, 1316, 1351, 1359, 1368, 1399, 1409, 1464, 1472, 1488, 1496, 1496, 1503, 1520, 1541, 1587, 1617, 1628, 3059, 3096, 3106, 3118, 3164, 3195, 3209, 3224, 3226, 3270, 3298, 3457, 3470, 3694
Zero-point energy: 728.2 kJ/mol
Entropy at 298.15 K (vibrations below 60 cm^-1 counted as 60): 618.3 J/(mol K)
Rotational constants (GHz): 0.425, 0.167, 0.165